Calculated electron affinities of radicals (isolated molecules, 298.15 K, from a machine-learned potential, ±2 kJ/mol)

| radical | anion | electron affinity (kJ/mol) |
| --- | --- | --- |
| O=C1[CH]CC([N+](=O)[O-])CC1Cl | O=C1[CH-]CC([N+](=O)[O-])CC1Cl | 246 |
| O=C1CCC([N+](=O)[O-])C[C]1Cl | O=C1CCC([N+](=O)[O-])C[C-]1Cl | 232 |
| [O]C(=O)CC(=O)C(=O)COc1ccccc1 | O=C([O-])CC(=O)C(=O)COc1ccccc1 | 435 |
| O=C(O)[CH]C(=O)C(=O)COc1ccccc1 | O=C(O)[CH-]C(=O)C(=O)COc1ccccc1 | 350 |
| [C]#Cc1c[nH]c2cc(C(N)=O)ccc12 | [C-]#Cc1c[nH]c2cc(C(N)=O)ccc12 | 287 |
| C#CC1=C[N]c2cc(C(N)=O)ccc21 | C#Cc1c[n-]c2cc(C(N)=O)ccc12 | 290 |
| C#Cc1c[nH]c2cc(C([NH])=O)ccc12 | C#Cc1c[nH]c2cc(C([NH-])=O)ccc12 | 296 |
| [C]#CC1CC(=O)OC1=O | [C-]#CC1CC(=O)OC1=O | 357 |
| C#C[C]1CC(=O)OC1=O | C#C[C-]1CC(=O)OC1=O | 267 |
| C#CC1[CH]C(=O)OC1=O | C#CC1[CH-]C(=O)OC1=O | 273 |
| [O]C(=O)CCCC(Br)Br | O=C([O-])CCCC(Br)Br | 368 |
| O=C(O)[CH]CCC(Br)Br | O=C(O)[CH-]CCC(Br)Br | 202 |
| [CH2]C(=O)NCC(=O)NCN(C)C | [CH2-]C(=O)NCC(=O)NCN(C)C | 213 |
| CC(=O)[N]CC(=O)NCN(C)C | CC(=O)[N-]CC(=O)NCN(C)C | 323 |
| CC(=O)N[CH]C(=O)NCN(C)C | CC(=O)N[CH-]C(=O)NCN(C)C | 148 |
| CC(=O)NCC(=O)[N]CN(C)C | CC(=O)NCC(=O)[N-]CN(C)C | 313 |
| CC(C)(C)CSSC[S] | CC(C)(C)CSSC[S-] | 249 |
| [O]CCc1ccno1 | [O-]CCc1ccno1 | 229 |
| [NH]C(CC(=O)O)C(=O)NCC(F)F | [NH-]C(CC(=O)O)C(=O)NCC(F)F | 201 |
| N[C](CC(=O)O)C(=O)NCC(F)F | N[C-](CC(=O)O)C(=O)NCC(F)F | 193 |
| NC([CH]C(=O)O)C(=O)NCC(F)F | NC([CH-]C(=O)O)C(=O)NCC(F)F | 256 |
| NC(CC([O])=O)C(=O)NCC(F)F | NC(CC(=O)[O-])C(=O)NCC(F)F | 404 |
| NC(CC(=O)O)C(=O)[N]CC(F)F | NC(CC(=O)O)C(=O)[N-]CC(F)F | 381 |
| COP(=O)(C=CC[O])OC | COP(=O)(C=CC[O-])OC | 236 |
| [NH]CC1=CCC1 | [NH-]CC1=CCC1 | 84 |